Reaction enthalpies from bond strengths, computed (gas phase, 298.15 K, bond dissociation enthalpies in kcal/mol, from a machine-learned potential, ±0.5 kcal/mol)

NC(Cc1ccccc1)C(=O)OC[N+](=O)[O-] + Br -> NC(Br)Cc1ccccc1 + O=COC[N+](=O)[O-]; broken C-C in NC(Cc1ccccc1)C(=O)OC[N+](=O)[O-] 90.2, Br-H in Br 87.2; formed C-Br in NC(Br)Cc1ccccc1 69.0, C-H in O=COC[N+](=O)[O-] 101.7; ΔH 177.4 - 170.7 = 6.7 kcal/mol

CC(=O)CCC#N + ClCl -> CCl + N#CCCC(=O)Cl; broken C-C in CC(=O)CCC#N 86.0, Cl-Cl in ClCl 57.8; formed C-Cl in CCl 83.6, C-Cl in N#CCCC(=O)Cl 84.1; ΔH 143.8 - 167.7 = -23.9 kcal/mol

CCc1ncc(N)cn1 + OO -> Nc1cnc(CO)nc1 + CO; broken C-C in CCc1ncc(N)cn1 78.8, O-O in OO 50.1; formed C-O in Nc1cnc(CO)nc1 84.4, C-O in CO 91.8; ΔH 128.9 - 176.2 = -47.3 kcal/mol

COc1cnc(CN)cn1 + ClCl -> COc1cnc(Cl)cn1 + NCCl; broken C-C in COc1cnc(CN)cn1 93.8, Cl-Cl in ClCl 57.8; formed C-Cl in COc1cnc(Cl)cn1 93.6, C-Cl in NCCl 81.9; ΔH 151.6 - 175.5 = -23.9 kcal/mol